# Isomers (computed, isolated molecules, 298.15 K)

## C10H16NOP (±0.2 kcal/mol)

isomer: ΔH relative to the lowest isomer listed (kcal/mol)
CC(=O)N[C@@H]1C=C[C@H](P(C)C)C=C1: 0.1
CC(=O)N[C@@H]1C=C[C@@H](P(C)C)C=C1: 0.0

## C9H10O (±0.5 kcal/mol)

C#CCCC(=O)CC#CC: 56.3
CO/C=C/c1ccccc1: 0.0
C=Cc1ccc(OC)cc1: 0.0

## C6H8N4OS (±0.5 kcal/mol)

CNc1nc(C(N)=O)ncc1S: 0.0
Cc1nn(C#N)nc1O[C@H](C)S: 62.9
CC(=O)N(C)c1cnnc(S)n1: 36.4
CN(C)[C@H]1Oc2nnncc2S1: 74.0
CN[C@H](O)[C@@H](C#N)c1cnns1: 51.7

## C8H9FO3 (±0.5 kcal/mol)

C=C/C=C(\CF)C(=O)CC(=O)O: 5.3
CC#CCC(=O)OC(=O)CCF: 19.4
O=C(Cc1ccco1)C[C@H](O)F: 0.0

## C8H13NO (±0.2 kcal/mol)

C=C(C)/C=C/C(=O)CCN: 0.0
C=C(C)/C=C\C(=O)CCN: 6.2

## C13H26BN3O2S2 (±0.3 kcal/mol)

CN(C)[C@]1(B(O)O)CC[C@H](CS[C@]23CCN[C@H]2CSC3)N1: 0.3
CN(C)[C@]1(B(O)O)CC[C@H](CS[C@@]23CCN[C@@H]2CSC3)N1: 0.0
CN(C)[C@]1(B(O)O)CC[C@@H](CS[C@]23CCN[C@H]2CSC3)N1: 1.7

## C6H7BrN2O (±0.5 kcal/mol)

CC(=O)Cc1cc(Br)n[nH]1: 17.6
CC(=O)Nc1ccc(Br)[nH]1: 0.0
OCCc1nccc(Br)n1: 9.3
N#C[C@H]1CCN(Br)C(=O)C1: 23.1
CO[C@H](Br)c1ccncn1: 19.4
N#CN1CC[C@H](Br)CC1=O: 9.3
OCCc1nccnc1Br: 15.2
CCOc1cnc(Br)nc1: 21.7

## C12H18N2 (±0.2 kcal/mol)

CN(C)[C@H]1CC[C@H](c2ccncc2)C1: 0.0
CN(C)[C@H]1CC[C@@H](c2ccncc2)C1: 0.3